Computed tautomeric equilibria (gas phase, 298.15 K, ±0.7 kcal/mol)

tautomer A,tautomer B,ΔH (A to B) (kcal/mol),ΔG (A to B) (kcal/mol)
COC(O)=CCc1cccc(C(C)(C)C)c1,COC(=O)CCc1cccc(C(C)(C)C)c1,-26.2,-26.0
C=C(O)c1cccc(CC=C(O)OC)c1,COC(=O)CCc1cccc(C(C)=O)c1,-38.7,-38.8
COC(O)=CCc1cccc(C(C)=O)c1,COC(=O)CCc1cccc(C(C)=O)c1,-25.7,-25.6
C=C(O)c1cccc(CCC(=O)OC)c1,COC(=O)CCc1cccc(C(C)=O)c1,-12.5,-12.9
COC(O)=CCc1cccc(C(F)(F)F)c1,COC(=O)CCc1cccc(C(F)(F)F)c1,-25.4,-25.3
COC(O)=CCc1cccc(C)c1,COC(=O)CCc1cccc(C)c1,-25.8,-25.6
COC(O)=CCc1cccc(CN)c1,COC(=O)CCc1cccc(CN)c1,-26.3,-26.2
COC(O)=CCc1cccc(Cl)c1,COC(=O)CCc1cccc(Cl)c1,-25.4,-25.3
COC(O)=CCc1cccc(N(C)C)c1,COC(=O)CCc1cccc(N(C)C)c1,-26.1,-25.9
COC(O)=CCC1=CC(=O)C=CC1,COC(=O)CCc1cccc(O)c1,-40.1,-39.6
COC(O)=CC=C1CC=CC(=O)C1,COC(=O)CCc1cccc(O)c1,-42.3,-41.7
COC(O)=CC=C1C=CCC(=O)C1,COC(=O)CCc1cccc(O)c1,-40.2,-39.4
COC(=O)CC=C1C=CCC(O)=C1,COC(=O)CCc1cccc(O)c1,-24.8,-24.4
COC(O)=CCc1cccc(OC(C)=O)c1,COC(=O)CCc1cccc(OC(C)=O)c1,-29.6,-28.9
C=C(O)Oc1cccc(CC=C(O)OC)c1,COC(=O)CCc1cccc(OC(C)=O)c1,-51.3,-51.4
C=C(O)Oc1cccc(CCC(=O)OC)c1,COC(=O)CCc1cccc(OC(C)=O)c1,-25.5,-25.9
COC(O)=CCc1cccc(OC)c1,COC(=O)CCc1cccc(OC)c1,-26.2,-25.9
COC(O)=CCc1cccc(SC)c1,COC(=O)CCc1cccc(SC)c1,-25.9,-25.7
COC(O)=CCc1cccc([N+](=O)[O-])c1,COC(=O)CCc1cccc([N+](=O)[O-])c1,-25.3,-25.2